Electron affinities of radicals, computed (gas phase, 298.15 K, from a machine-learned potential, ±0.6 kcal/mol):

radical: anion, electron affinity (kcal/mol)
CC(=O)[CH]CC(CC=O)c1ccco1: CC(=O)[CH-]CC(CC=O)c1ccco1, 48.5
C#CCPc1ccc([NH])cc1: C#CCPc1ccc([NH-])cc1, 48.7
[CH2]C(=O)CCC(CC=O)c1ccco1: [CH2-]C(=O)CCC(CC=O)c1ccco1, 50.4
CC(=O)CCC([CH]C=O)c1ccco1: CC(=O)CCC([CH-]C=O)c1ccco1, 51.4
[S]C1COC(Br)C1: [S-]C1COC(Br)C1, 61.1
[C]#CCPc1ccc(N)cc1: [C-]#CCPc1ccc(N)cc1, 69.9